Computed forces (±0.009 eV/Å), one bond to hydrogen stretched or pressed. Atoms in the order of the SMILES, hydrogens last

molecule	bond	relaxed length (Å)	length (Å)	force on H, away from its neighbour (eV/Å)	energy above the relaxed shape (eV)
CC(=O)CCO/C=C/P(C)C	C4–H16	1.093	1.203	-2.604	0.159